Computed acidities (gas phase, 298.15 K, from a machine-learned potential, ±0.6 kcal/mol)

**C=CCOC(=O)Cc1ccc([N+](=O)[O-])cc1**

ion formed	atom	deprotonation enthalpy (kcal/mol)
C=CCOC(=O)[CH-]c1ccc([N+](=O)[O-])cc1	C	333.1

**C=CCOC(=O)Cc1ccccc1**

ion formed	atom	deprotonation enthalpy (kcal/mol)
C=CCOC(=O)[CH-]c1ccccc1	C	351.7

**C=CCOC(=O)Cc1cccs1**

ion formed	atom	deprotonation enthalpy (kcal/mol)
C=CCOC(=O)[CH-]c1cccs1	C	349.4